# Calculated bonds broken and formed (gas phase, 298.15 K, bond dissociation enthalpies in kcal/mol, machine-learned potential, ±0.5 kcal/mol)

COC(=O)OCCO + hydrogen, [H][H] → COC(=O)O + ethanol, CCO; broken O-C in COC(=O)OCCO 90.8, H-H in hydrogen, [H][H] 104.1; formed O-H in COC(=O)O 110.2, C-H in ethanol, CCO 101.9; ΔH 194.9 - 212.1 = -17.2 kcal/mol

COCC1C=CCOO1 + chloromethane, CCl → methane, C + ClCOCC1C=CCOO1; broken H-C in COCC1C=CCOO1 96.4, C-Cl in chloromethane, CCl 83.6; formed H-C in methane, C 104.7, C-Cl in ClCOCC1C=CCOO1 83.1; ΔH 180.0 - 187.8 = -7.8 kcal/mol

CN(C)CNC(=O)NCCc1ccccc1 + hydrogen chloride, Cl → CN(C)CNC(=O)NCCc1ccccc1Cl + hydrogen, [H][H]; broken C-H in CN(C)CNC(=O)NCCc1ccccc1 112.3, Cl-H in hydrogen chloride, Cl 103.0; formed C-Cl in CN(C)CNC(=O)NCCc1ccccc1Cl 94.6, H-H in hydrogen, [H][H] 104.1; ΔH 215.3 - 198.7 = 16.6 kcal/mol

NC(=O)CNCc1ccccc1 + ammonia, N → NNCC(N)=O + toluene, Cc1ccccc1; broken N-C in NC(=O)CNCc1ccccc1 70.3, N-H in ammonia, N 107.2; formed N-N in NNCC(N)=O 64.3, C-H in toluene, Cc1ccccc1 89.5; ΔH 177.5 - 153.8 = 23.7 kcal/mol